# Conformers, calculated (isolated molecules, atoms numbered as in the SMILES, hydrogens last, ±0.4 kJ/mol)

## C=COC(=O)CC(=O)OC

| conformer | shape | energy above the lowest (kJ/mol) |
| --- | --- | --- |
| 1 | C1-C2-O3-C4 179°; C2-O3-C4-O5 0°; O3-C4-C6-C7 176°; C4-C6-C7-O8 101°; C6-C7-O9-C10 176° | 0.0 |
| 2 | C1-C2-O3-C4 178°; C2-O3-C4-O5 2°; O3-C4-C6-C7 50°; C4-C6-C7-O8 -130°; C6-C7-O9-C10 -179° | 0.4 |
| 3 | C1-C2-O3-C4 175°; C2-O3-C4-O5 -5°; O3-C4-C6-C7 -82°; C4-C6-C7-O8 -3°; C6-C7-O9-C10 179° | 0.4 |
| 4 | C1-C2-O3-C4 179°; C2-O3-C4-O5 4°; O3-C4-C6-C7 74°; C4-C6-C7-O8 11°; C6-C7-O9-C10 -179° | 0.5 |
| 5 | C1-C2-O3-C4 -6°; C2-O3-C4-O5 -2°; O3-C4-C6-C7 174°; C4-C6-C7-O8 101°; C6-C7-O9-C10 176° | 12.6 |

## C=COC(=O)CC(C)(C)C

| conformer | shape | energy above the lowest (kJ/mol) |
| --- | --- | --- |
| 1 | C1-C2-O3-C4 -179°; C2-O3-C4-O5 -1°; O3-C4-C6-C7 -99°; C4-C6-C7-C8 -66° | 0.0 |
| 2 | C1-C2-O3-C4 176°; C2-O3-C4-O5 2°; O3-C4-C6-C7 96°; C4-C6-C7-C8 -176° | 0.0 |
| 3 | C1-C2-O3-C4 -179°; C2-O3-C4-O5 0°; O3-C4-C6-C7 -180°; C4-C6-C7-C8 -62° | 1.1 |

## C=COC(=O)CC1CC1

| conformer | shape | energy above the lowest (kJ/mol) |
| --- | --- | --- |
| 1 | C1-C2-O3-C4 -178°; C2-O3-C4-O5 -1°; O3-C4-C6-C7 174°; C4-C6-C7-C8 -86° | 0.0 |
| 2 | C1-C2-O3-C4 -180°; C2-O3-C4-O5 1°; O3-C4-C6-C7 71°; C4-C6-C7-C8 78° | 0.6 |
| 3 | C1-C2-O3-C4 -178°; C2-O3-C4-O5 -2°; O3-C4-C6-C7 -91°; C4-C6-C7-C8 151° | 1.2 |
| 4 | C1-C2-O3-C4 176°; C2-O3-C4-O5 1°; O3-C4-C6-C7 97°; C4-C6-C7-C8 39° | 4.7 |
| 5 | C1-C2-O3-C4 -180°; C2-O3-C4-O5 0°; O3-C4-C6-C7 179°; C4-C6-C7-C8 37° | 6.7 |

## C=COC(=O)C[C@@H]1CO1

| conformer | shape | energy above the lowest (kJ/mol) |
| --- | --- | --- |
| 1 | C1-C2-O3-C4 -179°; C2-O3-C4-O5 1°; O3-C4-C6-C7 -179°; C4-C6-C7-C8 -93° | 0.0 |
| 2 | C1-C2-O3-C4 179°; C2-O3-C4-O5 1°; O3-C4-C6-C7 -164°; C4-C6-C7-C8 153° | 0.6 |
| 3 | C1-C2-O3-C4 179°; C2-O3-C4-O5 -1°; O3-C4-C6-C7 -70°; C4-C6-C7-C8 -90° | 2.1 |
| 4 | C1-C2-O3-C4 179°; C2-O3-C4-O5 1°; O3-C4-C6-C7 99°; C4-C6-C7-C8 -93° | 2.4 |
| 5 | C1-C2-O3-C4 177°; C2-O3-C4-O5 1°; O3-C4-C6-C7 40°; C4-C6-C7-C8 142° | 2.9 |

## C=COC(=O)CCC(=O)O

| conformer | shape | energy above the lowest (kJ/mol) |
| --- | --- | --- |
| 1 | C1-C2-O3-C4 177°; C2-O3-C4-O5 -1°; O3-C4-C6-C7 -168°; C4-C6-C7-C8 68°; C6-C7-C8-O9 10° | 0.0 |
| 2 | C1-C2-O3-C4 176°; C2-O3-C4-O5 -4°; O3-C4-C6-C7 -29°; C4-C6-C7-C8 -59°; C6-C7-C8-O9 -2° | 5.6 |
| 3 | C1-C2-O3-C4 -178°; C2-O3-C4-O5 0°; O3-C4-C6-C7 -174°; C4-C6-C7-C8 61°; C6-C7-C8-O9 -158° | 6.3 |
| 4 | C1-C2-O3-C4 180°; C2-O3-C4-O5 -1°; O3-C4-C6-C7 180°; C4-C6-C7-C8 -178°; C6-C7-C8-O9 77° | 9.0 |

## C=COC(=O)CCN

| conformer | shape | energy above the lowest (kJ/mol) |
| --- | --- | --- |
| 1 | C1-C2-O3-C4 180°; C2-O3-C4-O5 -1°; O3-C4-C6-C7 -179°; C4-C6-C7-N8 66°; C6-C7-N8-H16 -74° | 0.0 |
| 2 | C1-C2-O3-C4 -179°; C2-O3-C4-O5 0°; O3-C4-C6-C7 -175°; C4-C6-C7-N8 64°; C6-C7-N8-H16 58° | 2.8 |
| 3 | C1-C2-O3-C4 -176°; C2-O3-C4-O5 0°; O3-C4-C6-C7 178°; C4-C6-C7-N8 177°; C6-C7-N8-H16 -173° | 6.8 |
| 4 | C1-C2-O3-C4 179°; C2-O3-C4-O5 0°; O3-C4-C6-C7 100°; C4-C6-C7-N8 66°; C6-C7-N8-H16 65° | 7.2 |
| 5 | C1-C2-O3-C4 179°; C2-O3-C4-O5 0°; O3-C4-C6-C7 -179°; C4-C6-C7-N8 -179°; C6-C7-N8-H16 -60° | 8.6 |